Computed vibrations of CS[C@]12CCc3c[nH]cc3C[C@H]1C[C@@H](CCCc1nc[nH]n1)C2, C18H26N4S (gas phase, harmonic)

Harmonic vibrations (cm^-1): 13, 15, 30, 47, 60, 79, 91, 107, 121, 161, 164, 180, 204, 232, 241, 279, 284, 300, 324, 324, 344, 362, 380, 396, 427, 451, 462, 488, 501, 534, 565, 577, 634, 650, 653, 678, 679, 714, 719, 739, 750, 766, 782, 792, 799, 859, 869, 878, 882, 905, 912, 949, 955, 969, 974, 987, 992, 995, 1011, 1026, 1046, 1060, 1074, 1087, 1092, 1106, 1107, 1114, 1126, 1134, 1160, 1166, 1174, 1193, 1206, 1224, 1235, 1239, 1250, 1268, 1283, 1288, 1297, 1299, 1310, 1313, 1326, 1336, 1354, 1358, 1367, 1368, 1374, 1382, 1391, 1399, 1400, 1414, 1422, 1470, 1478, 1481, 1482, 1485, 1486, 1488, 1489, 1491, 1500, 1502, 1508, 1511, 1566, 1568, 1615, 2992, 3003, 3009, 3011, 3024, 3028, 3031, 3034, 3039, 3043, 3052, 3055, 3059, 3060, 3069, 3079, 3086, 3092, 3110, 3124, 3136, 3254, 3257, 3268, 3680, 3700
Zero-point energy: 1115 kJ/mol
Entropy at 298.15 K (vibrations below 60 cm^-1 counted as 60): 635.3 J/(mol K)
Rotational constants (GHz): 0.647, 0.101, 0.093